A relaxed molecule: calculated positions (Å); atoms in the order of the SMILES, hydrogens last

OC/C=C/C=C\c1ccc(F)cc1

Bonds of each atom but hydrogen, with their lengths:
O1: C2 1.412, H14 0.960
C2: O1 1.412, C3 1.498, H15 1.094, H16 1.091
C3: C2 1.498, C4 1.339, H17 1.086
C4: C3 1.339, C5 1.451, H18 1.083
C5: C4 1.451, C6 1.346, H19 1.085
C6: C5 1.346, C7 1.471, H20 1.084
C7: C6 1.471, C8 1.399, C13 1.398
C8: C7 1.399, C9 1.390, H21 1.081
C9: C8 1.390, C10 1.383, H22 1.079
C10: C9 1.383, F11 1.344, C12 1.381
F11: C10 1.344
C12: C10 1.381, C13 1.390, H23 1.079
C13: C7 1.398, C12 1.390, H24 1.080

Angles: O1–C2–C3 114°, C2–C3–C4 125°, C3–C4–C5 123°, C4–C5–C6 127°, C5–C6–C7 127°, C6–C7–C8 119°, C6–C7–C13 123°, C8–C7–C13 118°, C7–C8–C9 121°, C8–C9–C10 118°, C9–C10–F11 119°, C9–C10–C12 122°, F11–C10–C12 119°, C10–C12–C13 119°, C7–C13–C12 121°

Positions:
O1 -1.540 0.222 -3.313
C2 -2.282 1.336 -2.862
C3 -2.106 1.643 -1.406
C4 -1.275 0.988 -0.585
C5 -1.163 1.299 0.828
C6 -0.308 0.752 1.712
C7 0.755 -0.227 1.438
C8 1.002 -1.238 2.373
C9 1.991 -2.192 2.163
C10 2.747 -2.110 1.008
F11 3.710 -3.024 0.799
C12 2.557 -1.112 0.072
C13 1.560 -0.170 0.296
H14 -1.880 -0.559 -2.871
H15 -3.347 1.211 -3.079
H16 -1.940 2.182 -3.460
H17 -2.707 2.461 -1.020
H18 -0.674 0.182 -0.987
H19 -1.876 2.023 1.208
H20 -0.420 1.035 2.752
H21 0.403 -1.285 3.272
H22 2.180 -2.980 2.876
H23 3.188 -1.070 -0.802
H24 1.426 0.634 -0.413